Computed positions (Å), relaxed molecules. Atoms in the order of the SMILES, hydrogens last

C1: at (-0.93, 1.31, 2.00)
C2: at (-1.51, 0.44, 0.92)
O3: at (-1.03, -0.89, 1.12)
C4: at (-1.55, -1.80, 0.21)
O5: at (-1.16, -1.58, -1.12)
C6: at (0.24, -1.72, -1.34)
C7: at (0.98, -0.42, -1.24)
C8: at (1.83, -0.01, -0.26)
C9: at (2.34, 1.30, -0.47)
C10: at (1.86, 1.86, -1.62)
S11: at (0.80, 0.79, -2.44)
H12: at (-1.22, 0.95, 2.98)
H13: at (-1.29, 2.33, 1.89)
H14: at (0.16, 1.32, 1.94)
H15: at (-2.61, 0.43, 0.96)
H16: at (-1.22, 0.80, -0.07)
H17: at (-1.21, -2.78, 0.55)
H18: at (-2.64, -1.76, 0.19)
H19: at (0.67, -2.42, -0.62)
H20: at (0.34, -2.14, -2.34)
H21: at (2.06, -0.62, 0.60)
H22: at (3.02, 1.80, 0.19)
H23: at (2.07, 2.83, -2.03)

Bonds of each atom but hydrogen, with their lengths:
C1: C2 1.50, H12 1.08, H13 1.09, H14 1.09
C2: C1 1.50, O3 1.43, H15 1.10, H16 1.09
O3: C2 1.43, C4 1.39
C4: O3 1.39, O5 1.40, H17 1.09, H18 1.09
O5: C4 1.40, C6 1.42
C6: O5 1.42, C7 1.50, H19 1.09, H20 1.09
C7: C6 1.50, C8 1.36, S11 1.71
C8: C7 1.36, C9 1.42, H21 1.08
C9: C8 1.42, C10 1.37, H22 1.07
C10: C9 1.37, S11 1.71, H23 1.07
S11: C7 1.71, C10 1.71

Aromatic bonds: C7:C8, C7:S11, C8:C9, C9:C10, C10:S11

SMILES: CCOCOCc1cccs1


O1: at (1.61, 1.28, -2.13)
C2: at (1.47, 0.63, -1.13)
N3: at (2.26, -0.32, -0.52)
C4: at (1.22, -0.73, 0.45)
C5: at (1.68, -0.70, 1.89)
O6: at (2.26, 0.54, 2.24)
C7: at (0.37, 0.48, -0.05)
C8: at (-1.02, 0.25, -0.50)
C9: at (-2.13, 0.97, -0.15)
C10: at (-3.32, 0.50, -0.77)
C11: at (-3.09, -0.58, -1.58)
S12: at (-1.43, -1.02, -1.59)
H13: at (2.98, -0.88, -0.95)
H14: at (0.76, -1.69, 0.21)
H15: at (2.38, -1.52, 2.06)
H16: at (0.83, -0.85, 2.55)
H17: at (2.94, 0.73, 1.59)
H18: at (0.41, 1.31, 0.66)
H19: at (-2.09, 1.81, 0.52)
H20: at (-4.30, 0.93, -0.63)
H21: at (-3.80, -1.14, -2.17)

Bonds of each atom but hydrogen, with their lengths:
O1: C2 1.20
C2: O1 1.20, N3 1.38, C7 1.55
N3: C2 1.38, C4 1.48, H13 1.01
C4: N3 1.48, C5 1.51, C7 1.56, H14 1.09
C5: C4 1.51, O6 1.41, H15 1.09, H16 1.09
O6: C5 1.41, H17 0.96
C7: C2 1.55, C4 1.56, C8 1.48, H18 1.09
C8: C7 1.48, C9 1.37, S12 1.72
C9: C8 1.37, C10 1.42, H19 1.08
C10: C9 1.42, C11 1.37, H20 1.08
C11: C10 1.37, S12 1.72, H21 1.08
S12: C8 1.72, C11 1.72

Double bond: O1=C2
Aromatic bonds: C8:C9, C8:S12, C9:C10, C10:C11, C11:S12

C4 [C@@H]: H14, C5, C7 clockwise seen from N3

SMILES: O=C1N[C@@H](CO)[C@@H]1c1cccs1


C1: at (-1.56, 0.88, 2.10)
C2: at (-0.38, 0.08, 1.62)
O3: at (-0.48, -1.09, 1.30)
N4: at (0.81, 0.74, 1.55)
C5: at (2.03, 0.10, 1.12)
O6: at (2.27, 0.20, -0.26)
C7: at (1.81, -0.89, -1.05)
O8: at (1.17, -0.41, -2.19)
C9: at (-0.06, 0.23, -1.94)
C10: at (-1.19, -0.78, -1.79)
C11: at (-2.43, -0.09, -1.43)
N12: at (-3.37, 0.51, -1.12)
H13: at (-2.32, 0.89, 1.32)
H14: at (-1.30, 1.90, 2.37)
H15: at (-1.98, 0.37, 2.97)
H16: at (0.83, 1.73, 1.75)
H17: at (2.86, 0.60, 1.61)
H18: at (1.98, -0.94, 1.44)
H19: at (2.67, -1.45, -1.41)
H20: at (1.16, -1.51, -0.44)
H21: at (-0.25, 0.88, -2.79)
H22: at (0.02, 0.85, -1.04)
H23: at (-1.34, -1.32, -2.72)
H24: at (-0.97, -1.49, -1.00)

Bonds of each atom but hydrogen, with their lengths:
C1: C2 1.50, H13 1.09, H14 1.09, H15 1.09
C2: C1 1.50, O3 1.22, N4 1.36
O3: C2 1.22
N4: C2 1.36, C5 1.44, H16 1.01
C5: N4 1.44, O6 1.40, H17 1.09, H18 1.09
O6: C5 1.40, C7 1.42
C7: O6 1.42, O8 1.39, H19 1.09, H20 1.09
O8: C7 1.39, C9 1.41
C9: O8 1.41, C10 1.52, H21 1.09, H22 1.10
C10: C9 1.52, C11 1.46, H23 1.09, H24 1.08
C11: C10 1.46, N12 1.16
N12: C11 1.16

Double bond: C2=O3
Triple bond: C11#N12

SMILES: CC(=O)NCOCOCCC#N


C1: at (-3.18, -2.52, 2.51)
C2: at (-2.20, -2.20, 1.89)
C3: at (-0.99, -1.80, 1.18)
C4: at (-0.13, -0.89, 2.05)
S5: at (1.40, -0.40, 1.22)
C6: at (0.75, 0.88, 0.19)
O7: at (-0.41, 1.22, 0.18)
C8: at (1.80, 1.50, -0.72)
C9: at (1.56, 1.04, -2.16)
C10: at (0.43, 1.70, -2.89)
O11: at (2.25, 0.18, -2.65)
H12: at (-4.06, -2.80, 3.05)
H13: at (-0.42, -2.68, 0.88)
H14: at (-1.27, -1.26, 0.27)
H15: at (0.18, -1.40, 2.96)
H16: at (-0.67, 0.01, 2.32)
H17: at (1.69, 2.58, -0.65)
H18: at (2.80, 1.19, -0.43)
H19: at (0.25, 1.21, -3.84)
H20: at (-0.47, 1.70, -2.28)
H21: at (0.69, 2.75, -3.07)

Bonds of each atom but hydrogen, with their lengths:
C1: C2 1.20, H12 1.07
C2: C1 1.20, C3 1.46
C3: C2 1.46, C4 1.52, H13 1.09, H14 1.09
C4: C3 1.52, S5 1.81, H15 1.09, H16 1.08
S5: C4 1.81, C6 1.77
C6: S5 1.77, O7 1.21, C8 1.52
O7: C6 1.21
C8: C6 1.52, C9 1.53, H17 1.09, H18 1.09
C9: C8 1.53, C10 1.50, O11 1.21
C10: C9 1.50, H19 1.08, H20 1.09, H21 1.10
O11: C9 1.21

Double bonds: C6=O7, C9=O11
Triple bond: C1#C2

SMILES: C#CCCSC(=O)CC(C)=O


C1: at (-0.88, -2.51, 0.58)
O2: at (-1.38, -1.26, 0.12)
C3: at (-0.45, -0.38, -0.31)
C4: at (-1.12, 0.91, -0.72)
C5: at (-1.73, 1.63, 0.49)
C6: at (-0.70, 2.02, 1.45)
N7: at (0.15, 2.31, 2.19)
N8: at (0.78, -0.67, -0.32)
C9: at (1.76, 0.32, -0.76)
N10: at (3.12, -0.13, -0.61)
H11: at (-1.75, -3.07, 0.90)
H12: at (-0.19, -2.35, 1.40)
H13: at (-0.36, -3.03, -0.22)
H14: at (-0.42, 1.56, -1.23)
H15: at (-1.93, 0.67, -1.41)
H16: at (-2.44, 0.98, 0.99)
H17: at (-2.25, 2.53, 0.17)
H18: at (1.65, 1.24, -0.20)
H19: at (1.60, 0.54, -1.82)
H20: at (3.31, -0.30, 0.37)
H21: at (3.24, -1.01, -1.08)

Bonds of each atom but hydrogen, with their lengths:
C1: O2 1.42, H11 1.08, H12 1.08, H13 1.09
O2: C1 1.42, C3 1.35
C3: O2 1.35, C4 1.51, N8 1.26
C4: C3 1.51, C5 1.53, H14 1.08, H15 1.09
C5: C4 1.53, C6 1.46, H16 1.08, H17 1.09
C6: C5 1.46, N7 1.16
N7: C6 1.16
N8: C3 1.26, C9 1.46
C9: N8 1.46, N10 1.44, H18 1.08, H19 1.09
N10: C9 1.44, H20 1.01, H21 1.00

Double bond: C3=N8
Triple bond: C6#N7

C3=N8 E: O2 and C9 on opposite sides

SMILES: CO/C(CCC#N)=N/CN


C1: at (-2.79, 1.71, 1.66)
C2: at (-2.52, 0.74, 0.79)
C3: at (-1.50, 0.83, -0.30)
O4: at (-0.93, 2.14, -0.26)
C5: at (-0.06, 2.41, -1.25)
C6: at (0.56, 3.59, -1.35)
Cl7: at (0.30, 4.86, -0.23)
C8: at (-0.44, -0.24, -0.16)
C9: at (-0.33, -1.27, -1.08)
C10: at (0.64, -2.26, -0.93)
C11: at (1.52, -2.23, 0.15)
C12: at (2.55, -3.31, 0.34)
C13: at (1.41, -1.19, 1.07)
C14: at (0.44, -0.21, 0.93)
H15: at (-3.54, 1.56, 2.43)
H16: at (-2.28, 2.66, 1.61)
H17: at (-3.04, -0.21, 0.84)
H18: at (-2.00, 0.70, -1.27)
H19: at (0.15, 1.63, -1.97)
H20: at (1.25, 3.80, -2.15)
H21: at (-1.00, -1.30, -1.93)
H22: at (0.72, -3.05, -1.66)
H23: at (3.49, -2.89, 0.69)
H24: at (2.74, -3.84, -0.60)
H25: at (2.22, -4.04, 1.08)
H26: at (2.09, -1.15, 1.91)
H27: at (0.36, 0.59, 1.65)

Bonds of each atom but hydrogen, with their lengths:
C1: C2 1.33, H15 1.09, H16 1.08
C2: C1 1.33, C3 1.50, H17 1.08
C3: C2 1.50, O4 1.43, C8 1.51, H18 1.10
O4: C3 1.43, C5 1.35
C5: O4 1.35, C6 1.34, H19 1.08
C6: C5 1.34, Cl7 1.71, H20 1.08
Cl7: C6 1.71
C8: C3 1.51, C9 1.39, C14 1.40
C9: C8 1.39, C10 1.39, H21 1.08
C10: C9 1.39, C11 1.39, H22 1.08
C11: C10 1.39, C12 1.50, C13 1.39
C12: C11 1.50, H23 1.09, H24 1.10, H25 1.09
C13: C11 1.39, C14 1.39, H26 1.08
C14: C8 1.40, C13 1.39, H27 1.08

Double bonds: C1=C2, C5=C6
Aromatic bonds: C8:C9, C8:C14, C9:C10, C10:C11, C11:C13, C13:C14

C3 [C@@H]: H18, O4, C8 clockwise seen from C2
C5=C6 Z: O4 and Cl7 on the same side

SMILES: C=C[C@@H](O/C=C\Cl)c1ccc(C)cc1